Enthalpies of isomers of C12H15F2N3 (calculated, isolated molecules, 298.15 K, machine-learned potential, ±0.7 kcal/mol)

isomer: relative enthalpy (kcal/mol)
- FC(F)[C@H](/C=C/[C@@H]1CCNC1)c1ncccn1: 14.8
- C=C[C@H]1C[C@H]2Cc3[nH]cnc3N[C@@]2(C(F)F)C1: 0.0